**Isomers (calculated, gas phase, 298.15 K)**

**C5H8O3 (±1.5 kJ/mol)**

isomer,ΔH relative to the lowest isomer listed (kJ/mol)
C#CC(O)(O)COC,286
C#CCC(O)(O)OC,225
C=C[C@H](O)OC(C)=O,72
O=C(O)[C@H]1CCOC1,44
CC(=O)COC(C)=O,33
COC(=O)/C=C(/C)O,32
C[C@H]1C[C@@H](O)C(=O)O1,28
CCC(=O)OC(C)=O,0

**C7H10N2O4 (±1 kJ/mol)**

isomer,ΔH relative to the lowest isomer listed (kJ/mol)
CO[C@H]1C(=O)NC(=O)[C@H]1NC(C)=O,6
CO[C@H]1C(=O)NC(=O)[C@@H]1NC(C)=O,0

**C10H7F6NO (±3 kJ/mol)**

isomer,ΔH relative to the lowest isomer listed (kJ/mol)
FC(F)(F)O[N@]1C[C@H]1c1ccc(C(F)(F)F)cc1,288
FC(F)(F)O/C=N\Cc1ccc(C(F)(F)F)cc1,101
N=C(COC(F)(F)F)c1ccc(C(F)(F)F)cc1,85
O=C(NC(C(F)(F)F)C(F)(F)F)c1ccccc1,18
O=C(NCC(F)(F)F)c1cccc(C(F)(F)F)c1,0

**C15H27ClN2OS2Si (±1.3 kJ/mol)**

isomer,ΔH relative to the lowest isomer listed (kJ/mol)
C[Si](C)(CCl)[C@H]1S[C@H](CC(=O)C2NCCN2)C[C@H]2CCS[C@H]21,9
C[Si](C)(CCl)[C@H]1S[C@H](CC(=O)C2NCCN2)C[C@@H]2CCS[C@@H]21,8
C[Si](C)(CCl)[C@H]1S[C@H](CC(=O)C2NCCN2)C[C@@H]2CCS[C@H]21,6
C[Si](C)(CCl)[C@H]1S[C@H](CC(=O)C2NCCN2)C[C@H]2CCS[C@@H]21,0

**C6H6ClN3O2 (±0.9 kJ/mol)**

isomer,ΔH relative to the lowest isomer listed (kJ/mol)
NC(=O)c1cc(Cl)[nH]c1/C=N/O,4
NC(=O)c1cc(Cl)[nH]c1/C=N\O,0

**C12H21N3O2S (±3 kJ/mol)**

isomer,ΔH relative to the lowest isomer listed (kJ/mol)
CO[C@]1(CO)CS[C@H](C#N)[C@@H]2[C@@H]1NCNC2(C)C,97
O=C(O[C@H]1CCN[C@H]2NCCC[C@@H]21)[C@H]1CNSC1,11
C[C@H]1NCC[C@H]1NC(=O)[C@]12CSCC[C@H]1NCO2,0

**C12H18O5S4 (±1.3 kJ/mol)**

isomer,ΔH relative to the lowest isomer listed (kJ/mol)
CCOc1csc(S(=O)(=O)[C@H]2C[C@@H](SC)OCS2)c1OC,7
CCOc1csc(S(=O)(=O)[C@H]2C[C@H](SC)OCS2)c1OC,0

**C7H11NO (±1.7 kJ/mol)**

isomer,ΔH relative to the lowest isomer listed (kJ/mol)
O=C1NC[C@H]1C1CCC1,67
C=C(C)[C@H]1C(=O)N[C@@H]1C,24
NC[C@H]1CC=CC(=O)C1,0